# Calculated bond dissociation enthalpy by substituent (gas phase, 298.15 K, ±2 kJ/mol)

| substituent | molecule | product | bond dissociation enthalpy (kJ/mol) |
| --- | --- | --- | --- |
| H | COC(=S)CBr | [CH2]OC(=S)CBr + [H] | 416.0 |
| 4-cyanophenyl | N#Cc1ccc(COC(=S)CBr)cc1 | N#Cc1ccc([CH]OC(=S)CBr)cc1 + [H] | 358.9 |
| 4-nitrophenyl | O=[N+]([O-])c1ccc(COC(=S)CBr)cc1 | O=[N+]([O-])c1ccc([CH]OC(=S)CBr)cc1 + [H] | 358.9 |
| methyl | CCOC(=S)CBr | C[CH]OC(=S)CBr + [H] | 408.2 |
| carbamoyl | NC(=O)COC(=S)CBr | NC(=O)[CH]OC(=S)CBr + [H] | 393.7 |
| hydroxymethyl | OCCOC(=S)CBr | OC[CH]OC(=S)CBr + [H] | 415.3 |
| dihydroxyboryl | OB(O)COC(=S)CBr | OB(O)[CH]OC(=S)CBr + [H] | 389.8 |

| substituent | molecule | product | bond dissociation enthalpy (kJ/mol) |
| --- | --- | --- | --- |
| methoxy | COC(C#N)NC(=O)c1ccccc1 | COC(C#N)NC(=O)c1[c]cccc1 + [H] | 463.5 |
| amino | N#CC(N)NC(=O)c1ccccc1 | N#CC(N)NC(=O)c1[c]cccc1 + [H] | 464.6 |
| bromo | N#CC(Br)NC(=O)c1ccccc1 | N#CC(Br)NC(=O)c1[c]cccc1 + [H] | 464.7 |
| dimethylamino | CN(C)C(C#N)NC(=O)c1ccccc1 | CN(C)C(C#N)NC(=O)c1[c]cccc1 + [H] | 463.4 |
| acetoxy | CC(=O)OC(C#N)NC(=O)c1ccccc1 | CC(=O)OC(C#N)NC(=O)c1[c]cccc1 + [H] | 465.4 |
| vinyl | C=CC(C#N)NC(=O)c1ccccc1 | C=CC(C#N)NC(=O)c1[c]cccc1 + [H] | 464.0 |
| methylthio | CSC(C#N)NC(=O)c1ccccc1 | CSC(C#N)NC(=O)c1[c]cccc1 + [H] | 465.8 |
| H | N#CCNC(=O)c1ccccc1 | N#CCNC(=O)c1[c]cccc1 + [H] | 463.4 |
| mercapto | N#CC(S)NC(=O)c1ccccc1 | N#CC(S)NC(=O)c1[c]cccc1 + [H] | 465.7 |
| carboxy | N#CC(NC(=O)c1ccccc1)C(=O)O | N#CC(NC(=O)c1[c]cccc1)C(=O)O + [H] | 466.0 |
| methoxycarbonyl | COC(=O)C(C#N)NC(=O)c1ccccc1 | COC(=O)C(C#N)NC(=O)c1[c]cccc1 + [H] | 466.0 |
| ethyl | CCC(C#N)NC(=O)c1ccccc1 | CCC(C#N)NC(=O)c1[c]cccc1 + [H] | 464.1 |
| isopropyl | CC(C)C(C#N)NC(=O)c1ccccc1 | CC(C)C(C#N)NC(=O)c1[c]cccc1 + [H] | 463.8 |
| hydroxymethyl | N#CC(CO)NC(=O)c1ccccc1 | N#CC(CO)NC(=O)c1[c]cccc1 + [H] | 464.2 |
| formyl | N#CC(C=O)NC(=O)c1ccccc1 | N#CC(C=O)NC(=O)c1[c]cccc1 + [H] | 465.5 |
| tert-butyl | CC(C)(C)C(C#N)NC(=O)c1ccccc1 | CC(C)(C)C(C#N)NC(=O)c1[c]cccc1 + [H] | 463.1 |
| methyl | CC(C#N)NC(=O)c1ccccc1 | CC(C#N)NC(=O)c1[c]cccc1 + [H] | 464.2 |
| nitro | N#CC(NC(=O)c1ccccc1)[N+](=O)[O-] | N#CC(NC(=O)c1[c]cccc1)[N+](=O)[O-] + [H] | 465.8 |
| phenyl | N#CC(NC(=O)c1ccccc1)c1ccccc1 | N#CC(NC(=O)c1[c]cccc1)c1ccccc1 + [H] | 464.4 |
| cyano | N#CC(C#N)NC(=O)c1ccccc1 | N#CC(C#N)NC(=O)c1[c]cccc1 + [H] | 464.3 |
| chloro | N#CC(Cl)NC(=O)c1ccccc1 | N#CC(Cl)NC(=O)c1[c]cccc1 + [H] | 463.2 |
| ethynyl | C#CC(C#N)NC(=O)c1ccccc1 | C#CC(C#N)NC(=O)c1[c]cccc1 + [H] | 464.0 |
| carbamoyl | N#CC(NC(=O)c1ccccc1)C(N)=O | N#CC(NC(=O)c1[c]cccc1)C(N)=O + [H] | 466.5 |
| fluoro | N#CC(F)NC(=O)c1ccccc1 | N#CC(F)NC(=O)c1[c]cccc1 + [H] | 464.4 |
| acetyl | CC(=O)C(C#N)NC(=O)c1ccccc1 | CC(=O)C(C#N)NC(=O)c1[c]cccc1 + [H] | 465.7 |
| trifluoromethyl | N#CC(NC(=O)c1ccccc1)C(F)(F)F | N#CC(NC(=O)c1[c]cccc1)C(F)(F)F + [H] | 464.2 |
| cyclopropyl | N#CC(NC(=O)c1ccccc1)C1CC1 | N#CC(NC(=O)c1[c]cccc1)C1CC1 + [H] | 463.8 |
| methylsulfonyl | CS(=O)(=O)C(C#N)NC(=O)c1ccccc1 | CS(=O)(=O)C(C#N)NC(=O)c1[c]cccc1 + [H] | 467.8 |
| acetamido | CC(=O)NC(C#N)NC(=O)c1ccccc1 | CC(=O)NC(C#N)NC(=O)c1[c]cccc1 + [H] | 465.6 |
| aminomethyl | N#CC(CN)NC(=O)c1ccccc1 | N#CC(CN)NC(=O)c1[c]cccc1 + [H] | 469.6 |
| hydroxy | N#CC(O)NC(=O)c1ccccc1 | N#CC(O)NC(=O)c1[c]cccc1 + [H] | 466.6 |

| substituent | molecule | product | bond dissociation enthalpy (kJ/mol) |
| --- | --- | --- | --- |
| fluoro | Cc1cccc(NC(=O)CF)c1 | Cc1c[c]ccc1 + [NH]C(=O)CF | 478.8 |
| amino | Cc1cccc(NC(=O)CN)c1 | Cc1c[c]ccc1 + [NH]C(=O)CN | 469.7 |
| ethyl | CCCC(=O)Nc1cccc(C)c1 | CCCC([NH])=O + Cc1c[c]ccc1 | 460.4 |
| ethynyl | C#CCC(=O)Nc1cccc(C)c1 | C#CCC([NH])=O + Cc1c[c]ccc1 | 472.9 |
| isopropyl | Cc1cccc(NC(=O)CC(C)C)c1 | Cc1c[c]ccc1 + CC(C)CC([NH])=O | 461.2 |
| cyano | Cc1cccc(NC(=O)CC#N)c1 | Cc1c[c]ccc1 + N#CCC([NH])=O | 474.2 |
| H | CC(=O)Nc1cccc(C)c1 | CC([NH])=O + Cc1c[c]ccc1 | 458.2 |
| carboxy | Cc1cccc(NC(=O)CC(=O)O)c1 | Cc1c[c]ccc1 + [NH]C(=O)CC(=O)O | 471.9 |
| tert-butyl | Cc1cccc(NC(=O)CC(C)(C)C)c1 | Cc1c[c]ccc1 + CC(C)(C)CC([NH])=O | 460.9 |
| benzyl | Cc1cccc(NC(=O)CCc2ccccc2)c1 | Cc1c[c]ccc1 + [NH]C(=O)CCc1ccccc1 | 465.5 |
| aminomethyl | Cc1cccc(NC(=O)CCN)c1 | Cc1c[c]ccc1 + [NH]C(=O)CCN | 468.0 |
| cyclopropyl | Cc1cccc(NC(=O)CC2CC2)c1 | Cc1c[c]ccc1 + [NH]C(=O)CC1CC1 | 464.2 |
| hydroxymethyl | Cc1cccc(NC(=O)CCO)c1 | Cc1c[c]ccc1 + [NH]C(=O)CCO | 464.6 |
| mercapto | Cc1cccc(NC(=O)CS)c1 | Cc1c[c]ccc1 + [NH]C(=O)CS | 468.6 |
| phenyl | Cc1cccc(NC(=O)Cc2ccccc2)c1 | Cc1c[c]ccc1 + [NH]C(=O)Cc1ccccc1 | 466.8 |
| vinyl | C=CCC(=O)Nc1cccc(C)c1 | C=CCC([NH])=O + Cc1c[c]ccc1 | 467.8 |
| methyl | CCC(=O)Nc1cccc(C)c1 | CCC([NH])=O + Cc1c[c]ccc1 | 458.3 |
| trifluoromethyl | Cc1cccc(NC(=O)CC(F)(F)F)c1 | Cc1c[c]ccc1 + [NH]C(=O)CC(F)(F)F | 466.5 |
| methoxy | COCC(=O)Nc1cccc(C)c1 | COCC([NH])=O + Cc1c[c]ccc1 | 477.0 |
| acetamido | CC(=O)NCC(=O)Nc1cccc(C)c1 | CC(=O)NCC([NH])=O + Cc1c[c]ccc1 | 471.8 |
| carbamoyl | Cc1cccc(NC(=O)CC(N)=O)c1 | Cc1c[c]ccc1 + [NH]C(=O)CC(N)=O | 471.6 |
| hydroxy | Cc1cccc(NC(=O)CO)c1 | Cc1c[c]ccc1 + [NH]C(=O)CO | 464.1 |
| methylthio | CSCC(=O)Nc1cccc(C)c1 | CSCC([NH])=O + Cc1c[c]ccc1 | 468.6 |
| dimethylamino | Cc1cccc(NC(=O)CN(C)C)c1 | Cc1c[c]ccc1 + CN(C)CC([NH])=O | 479.7 |
| acetoxy | CC(=O)OCC(=O)Nc1cccc(C)c1 | CC(=O)OCC([NH])=O + Cc1c[c]ccc1 | 466.3 |
| nitro | Cc1cccc(NC(=O)C[N+](=O)[O-])c1 | Cc1c[c]ccc1 + [NH]C(=O)C[N+](=O)[O-] | 473.3 |
| chloro | Cc1cccc(NC(=O)CCl)c1 | Cc1c[c]ccc1 + [NH]C(=O)CCl | 473.6 |
| methylsulfonyl | Cc1cccc(NC(=O)CS(C)(=O)=O)c1 | Cc1c[c]ccc1 + CS(=O)(=O)CC([NH])=O | 474.0 |
| acetyl | CC(=O)CC(=O)Nc1cccc(C)c1 | CC(=O)CC([NH])=O + Cc1c[c]ccc1 | 471.3 |
| bromo | Cc1cccc(NC(=O)CBr)c1 | Cc1c[c]ccc1 + [NH]C(=O)CBr | 470.4 |
| formyl | Cc1cccc(NC(=O)CC=O)c1 | Cc1c[c]ccc1 + [NH]C(=O)CC=O | 470.8 |
| methoxycarbonyl | COC(=O)CC(=O)Nc1cccc(C)c1 | COC(=O)CC([NH])=O + Cc1c[c]ccc1 | 472.8 |